Relaxed molecules: calculated positions (Å); atoms in the order of the SMILES, hydrogens last

Positions:
N1 -2.010 -0.625 -0.177
C2 -0.748 -1.362 -0.187
C3 0.203 -0.785 0.853
C4 0.550 0.664 0.598
O5 1.309 0.662 -0.631
N6 1.677 1.937 -1.057
O7 2.265 1.933 -2.101
O8 1.378 2.871 -0.352
H9 -2.564 -0.882 0.629
H10 -2.561 -0.849 -0.993
H11 -0.305 -1.256 -1.176
H12 -0.867 -2.434 0.001
H13 1.116 -1.379 0.894
H14 -0.261 -0.839 1.841
H15 1.164 1.082 1.393
H16 -0.344 1.266 0.463

SMILES: NCCCO[N+](=O)[O-]

Positions:
C1 -2.635 0.312 3.573
C2 -1.870 0.029 2.314
C3 -0.481 0.111 2.280
C4 0.224 -0.149 1.111
C5 -0.458 -0.489 -0.055
C6 0.230 -0.754 -1.339
O7 -0.374 -0.825 -2.393
C8 1.736 -0.956 -1.357
S9 2.621 0.548 -1.742
C10 2.134 0.915 -3.395
O11 2.122 1.579 -0.880
O12 4.016 0.222 -1.740
C13 -1.856 -0.565 -0.031
C14 -2.547 -0.315 1.139
H15 -3.256 -0.540 3.850
H16 -1.965 0.530 4.402
H17 -3.297 1.168 3.436
H18 0.058 0.389 3.176
H19 1.299 -0.043 1.110
H20 1.988 -1.680 -2.129
H21 2.155 -1.275 -0.405
H22 2.632 1.850 -3.639
H23 1.054 1.023 -3.439
H24 2.475 0.117 -4.049
H25 -2.376 -0.820 -0.944
H26 -3.628 -0.381 1.148

SMILES: Cc1ccc(C(=O)CS(C)(=O)=O)cc1